## Calculated heats of reaction (gas phase, 298.15 K, from a machine-learned potential, ±0.03 eV)

{"reaction": "CN(C)c1cccc(C=CCO)c1 + C ⇌ C=Cc1cccc(N(C)C)c1 + CCO", "reaction_enthalpy_ev": 0.206, "gibbs_energy_of_reaction_ev": 0.117, "log10_k": -2.0}
{"reaction": "CN(C)c1cccc(C=CCO)c1 + ClCl ⇌ CN(C)c1cccc(C=CCO)c1Cl + Cl", "reaction_enthalpy_ev": -1.154, "gibbs_energy_of_reaction_ev": -1.089, "log10_k": 18.4}
{"reaction": "CN(C)c1cccc(C=CCS)c1 + Br ⇌ CN(C)c1cccc(CC(Br)CS)c1", "reaction_enthalpy_ev": -0.671, "gibbs_energy_of_reaction_ev": -0.160, "log10_k": 2.7}
{"reaction": "CN(C)c1cccc(C=CCS)c1 + ClCl ⇌ CN(C)c1cc(Cl)cc(C=CCS)c1 + Cl", "reaction_enthalpy_ev": -1.302, "gibbs_energy_of_reaction_ev": -1.279, "log10_k": 21.6}
{"reaction": "COC(=O)CC=Cc1cccc(C#N)c1 + O[N+](=O)[O-] ⇌ COC(=O)CC=Cc1cccc(C#N)c1[N+](=O)[O-] + O", "reaction_enthalpy_ev": -0.937, "gibbs_energy_of_reaction_ev": -0.873, "log10_k": 14.8}
{"reaction": "COC(=O)CC=Cc1cccc(C#N)c1 + ClCl ⇌ N#Cc1cccc(C=CCC(=O)OCCl)c1 + Cl", "reaction_enthalpy_ev": -1.142, "gibbs_energy_of_reaction_ev": -1.111, "log10_k": 18.8}